Relaxed molecules, calculated positions (Å). Atoms in the order of the SMILES, hydrogens last

atom x y z
C1 0.009 3.369 -0.413
O2 -1.285 2.806 -0.400
C3 -1.377 1.671 -1.239
C4 -0.581 0.513 -0.726
C5 -0.666 -0.105 0.541
C6 0.280 -1.104 0.505
C7 0.688 -2.131 1.476
C8 0.610 -3.558 1.146
O9 1.861 -2.865 1.111
N10 0.853 -1.040 -0.717
N11 0.356 -0.053 -1.482
H12 0.760 2.662 -0.051
H13 -0.015 4.236 0.242
H14 0.286 3.685 -1.423
H15 -2.434 1.420 -1.276
H16 -1.035 1.904 -2.252
H17 -1.320 0.151 1.355
H18 0.639 -1.843 2.519
H19 0.218 -3.843 0.178
H20 0.515 -4.285 1.942
H21 1.635 -1.588 -1.032

SMILES: COCc1cc([C@H]2CO2)[nH]n1

atom x y z
Si1 -1.588 -1.131 1.038
C2 -0.104 -0.102 0.522
S3 -0.164 0.260 -1.237
C4 1.329 1.205 -1.416
Br5 2.977 0.183 -1.141
H6 -1.565 -2.429 0.341
H7 -2.834 -0.417 0.703
H8 -1.520 -1.347 2.495
H9 -0.090 0.830 1.092
H10 0.812 -0.654 0.739
H11 1.372 1.579 -2.434
H12 1.375 2.021 -0.704

SMILES: [SiH3]CSCBr